**Calculated reaction enthalpies from bond strengths (gas phase, 298.15 K, bond dissociation enthalpies in kJ/mol, ±1.9 kJ/mol)**

CCC(C)(C)C(N)=O + [H][H] -> C + CCC(C)C(N)=O
Broken: C-C in CCC(C)(C)C(N)=O 339.1, H-H in [H][H] 435.4
Formed: C-H in C 438.0, C-H in CCC(C)C(N)=O 385.5
ΔH = 774.5 - 823.5 = -49.0 kJ/mol

C=C(F)C=CCC + [H][H] -> C=CF + C=CCC
Broken: C-C in C=C(F)C=CCC 502.5, H-H in [H][H] 435.4
Formed: C-H in C=CF 470.3, C-H in C=CCC 466.1
ΔH = 937.9 - 936.4 = 1.5 kJ/mol